**Computed reaction thermochemistry (gas phase, 298.15 K, ±2 kJ/mol)**

reaction	ΔH (kJ/mol)	ΔG (kJ/mol)
ClC1CCCS1 + ClCl ⇌ ClC1CSC(Cl)C1 + Cl	-122	-120
ClC1CCCS1 + O ⇌ OC1CCCS1 + Cl	11	12
ClC1CCCSC1 ⇌ C1=CSCCC1 + Cl	64	17
ClC1CCCSC1 ⇌ C1=CCSCC1 + Cl	73	27
ClC1CCCSCC(Cl)C1 + O ⇌ OC1CCCSCC(Cl)C1 + Cl	21	24
ClC1CCCSCC(Cl)C1 + ClCl ⇌ ClC1CCCSCC(Cl)C1Cl + Cl	-105	-101
ClC1CCSCNC1Cl + O ⇌ OC1CCSCNC1Cl + Cl	10	11
ClC1CCSCNC1Cl ⇌ ClC1=CNCSCC1 + Cl	62	13
ClC1CNC(C#Cn2ccnn2)C1 + C ⇌ C#Cn1ccnn1 + CC1CC(Cl)CN1	20	12
ClC1CNC(C#Cn2ccnn2)C1 + O[N+](=O)[O-] ⇌ O=[N+]([O-])c1cnnn1C#CC1CC(Cl)CN1 + O	-78	-69
ClC1CNCCNC1 + O ⇌ OC1CNCCNC1 + Cl	17	20
ClC1CNCCNC1 + ClCl ⇌ ClC1CNCCNC1Cl + Cl	-139	-137